## Computed tautomeric equilibria (isolated molecules, 298.15 K, ±4 kJ/mol)

| tautomer A | tautomer B | ΔH (A to B) (kJ/mol) | ΔG (A to B) (kJ/mol) |
| --- | --- | --- | --- |
| C#CC1=CC(CN)C(=O)C(C(N)N(C)c2cccn2C=C)=C1 | C#Cc1cc(CN)c(O)c(C(N)N(C)c2cccn2C=C)c1 | -94.8 | -92.7 |